**Electron affinities of radicals, computed (isolated molecules, 298.15 K, from a machine-learned potential, ±0.017 eV)**

radical: anion; electron affinity (eV)
CSC=C[NH]: CSC=C[NH-]; 1.491